Calculated reaction thermochemistry (isolated molecules, 298.15 K, from a machine-learned potential, ±0.6 kcal/mol)

reaction	reaction enthalpy (kcal/mol)	ΔG (kcal/mol)
C=CC(=O)O + N#CCCO -> C=CC(=O)OCCC#N + O	-3.1	-1.6
C=CC(=O)OC(Cl)CC#N + Cl -> C=CC(=O)OCCC#N + ClCl	28.6	28.2
N#CCCOC(=O)CCO -> C=CC(=O)OCCC#N + O	10.3	-1.1
N#CCCOC(=O)C(Br)CBr -> C=CC(=O)OCCC#N + BrBr	24.6	12.9
C=CC + N#CCCOC=O -> C=CC(=O)OCCC#N + C	-9.8	-7.6
N#CCCOC(=O)C1CC=CCC1 -> C=CC(=O)OCCC#N + C=CC=C	39.8	24.9
CCC(=O)OCCC#N -> C=CC(=O)OCCC#N + [H][H]	30.8	22.5
CC(Cl)C(=O)OCCC#N -> C=CC(=O)OCCC#N + Cl	12.5	1.8
N#CCC=CC(N)Cl + Cl -> N#CCC=CCN + ClCl	33.8	33.1
C=CCN + CCC#N -> N#CCC=CCN + C	-4.2	-2.4
N#CCCC(O)CN -> N#CCC=CCN + O	14.4	3.0
N#CCCC(Cl)CN -> N#CCC=CCN + Cl	17.5	6.4
N#CCCCCN -> N#CCC=CCN + [H][H]	29.7	20.7
N#CC(Cl)C=CCN + Cl -> N#CCC=CCN + ClCl	23.7	23.3
N#CCC1CC=CCC1CN -> N#CCC=CCN + C=CC=C	41.1	25.7
N#CCC(Cl)CCN -> N#CCC=CCN + Cl	15.9	5.0